Effects of one substituent, calculated (isolated molecules, 298.15 K, from a machine-learned potential, ±0.5 kcal/mol):

Bond dissociation enthalpy:

| substituent | molecule | product | bond dissociation enthalpy (kcal/mol) |
| --- | --- | --- | --- |
| ethyl | C=Cc1ccc2ccc(CC)nc2c1 | C=Cc1c[c]c2ccc(CC)nc2c1 + [H] | 112.7 |
| carboxy | C=Cc1ccc2ccc(C(=O)O)nc2c1 | C=Cc1c[c]c2ccc(C(=O)O)nc2c1 + [H] | 113.3 |
| acetamido | C=Cc1ccc2ccc(NC(C)=O)nc2c1 | C=Cc1c[c]c2ccc(NC(C)=O)nc2c1 + [H] | 112.9 |
| methoxy | C=Cc1ccc2ccc(OC)nc2c1 | C=Cc1c[c]c2ccc(OC)nc2c1 + [H] | 112.7 |
| hydroxymethyl | C=Cc1ccc2ccc(CO)nc2c1 | C=Cc1c[c]c2ccc(CO)nc2c1 + [H] | 112.9 |
| chloro | C=Cc1ccc2ccc(Cl)nc2c1 | C=Cc1c[c]c2ccc(Cl)nc2c1 + [H] | 113.0 |
| bromo | C=Cc1ccc2ccc(Br)nc2c1 | C=Cc1c[c]c2ccc(Br)nc2c1 + [H] | 113.0 |
| tert-butyl | C=Cc1ccc2ccc(C(C)(C)C)nc2c1 | C=Cc1c[c]c2ccc(C(C)(C)C)nc2c1 + [H] | 112.6 |
| methylsulfonyl | C=Cc1ccc2ccc(S(C)(=O)=O)nc2c1 | C=Cc1c[c]c2ccc(S(C)(=O)=O)nc2c1 + [H] | 113.2 |
| mercapto | C=Cc1ccc2ccc(S)nc2c1 | C=Cc1c[c]c2ccc(S)nc2c1 + [H] | 112.8 |
| trifluoromethyl | C=Cc1ccc2ccc(C(F)(F)F)nc2c1 | C=Cc1c[c]c2ccc(C(F)(F)F)nc2c1 + [H] | 113.1 |
| hydroxy | C=Cc1ccc2ccc(O)nc2c1 | C=Cc1c[c]c2ccc(O)nc2c1 + [H] | 112.8 |
| cyano | C=Cc1ccc2ccc(C#N)nc2c1 | C=Cc1c[c]c2ccc(C#N)nc2c1 + [H] | 113.2 |
| vinyl | C=Cc1ccc2ccc(C=C)nc2c1 | C=Cc1c[c]c2ccc(C=C)nc2c1 + [H] | 112.7 |
| H | C=Cc1ccc2cccnc2c1 | C=Cc1c[c]c2cccnc2c1 + [H] | 112.7 |
| methylthio | C=Cc1ccc2ccc(SC)nc2c1 | C=Cc1c[c]c2ccc(SC)nc2c1 + [H] | 112.7 |
| isopropyl | C=Cc1ccc2ccc(C(C)C)nc2c1 | C=Cc1c[c]c2ccc(C(C)C)nc2c1 + [H] | 112.6 |
| aminomethyl | C=Cc1ccc2ccc(CN)nc2c1 | C=Cc1c[c]c2ccc(CN)nc2c1 + [H] | 112.7 |
| amino | C=Cc1ccc2ccc(N)nc2c1 | C=Cc1c[c]c2ccc(N)nc2c1 + [H] | 112.5 |
| methoxycarbonyl | C=Cc1ccc2ccc(C(=O)OC)nc2c1 | C=Cc1c[c]c2ccc(C(=O)OC)nc2c1 + [H] | 112.9 |

Deprotonation enthalpy:

| substituent | molecule | product | deprotonation enthalpy (kcal/mol) |
| --- | --- | --- | --- |
| formyl | O=CCC(O)CO | O=C[CH-]C(O)CO | 347.5 |
| cyano | N#CCC(O)CO | N#C[CH-]C(O)CO | 358.4 |
| methylsulfonyl | CS(=O)(=O)CC(O)CO | CS(=O)(=O)[CH-]C(O)CO | 355.3 |
| carbamoyl | NC(=O)CC(O)CO | NC(=O)[CH-]C(O)CO | 360.4 |
| acetyl | CC(=O)CC(O)CO | CC(=O)[CH-]C(O)CO | 350.6 |
| methoxycarbonyl | COC(=O)CC(O)CO | COC(=O)[CH-]C(O)CO | 359.5 |
| nitro | O=[N+]([O-])CC(O)CO | O=[N+]([O-])[CH-]C(O)CO | 341.8 |
| carboxy | O=C(O)CC(O)CO | O=C(O)[CH-]C(O)CO | 354.4 |

Proton affinity:

| substituent | molecule | product | proton affinity (kcal/mol) |
| --- | --- | --- | --- |
| tert-butyl | CC(C)(C)COc1ccccc1 | CC(C)(C)C[OH+]c1ccccc1 | 194.5 |
| ethynyl | C#CCOc1ccccc1 | C#CC[OH+]c1ccccc1 | 188.1 |
| phenyl | c1ccc(COc2ccccc2)cc1 | c1ccc(C[OH+]c2ccccc2)cc1 | 196.1 |
| benzyl | c1ccc(CCOc2ccccc2)cc1 | c1ccc(CC[OH+]c2ccccc2)cc1 | 200.0 |
| cyano | N#CCOc1ccccc1 | N#CC[OH+]c1ccccc1 | 175.6 |
| fluoro | FCOc1ccccc1 | FC[OH+]c1ccccc1 | 179.2 |
| chloro | ClCOc1ccccc1 | ClC[OH+]c1ccccc1 | 180.4 |
| hydroxy | OCOc1ccccc1 | OC[OH+]c1ccccc1 | 187.6 |
| isopropyl | CC(C)COc1ccccc1 | CC(C)C[OH+]c1ccccc1 | 193.9 |
| carboxy | O=C(O)COc1ccccc1 | O=C(O)C[OH+]c1ccccc1 | 192.9 |
| mercapto | SCOc1ccccc1 | SC[OH+]c1ccccc1 | 189.3 |
| methoxy | COCOc1ccccc1 | COC[OH+]c1ccccc1 | 190.9 |
| methoxycarbonyl | COC(=O)COc1ccccc1 | COC(=O)C[OH+]c1ccccc1 | 196.9 |
| acetoxy | CC(=O)OCOc1ccccc1 | CC(=O)OC[OH+]c1ccccc1 | 194.3 |
| methyl | CCOc1ccccc1 | CC[OH+]c1ccccc1 | 191.5 |
| ethyl | CCCOc1ccccc1 | CCC[OH+]c1ccccc1 | 193.0 |
| methylthio | CSCOc1ccccc1 | CSC[OH+]c1ccccc1 | 193.0 |
| trifluoromethyl | FC(F)(F)COc1ccccc1 | FC(F)(F)C[OH+]c1ccccc1 | 178.3 |
| formyl | O=CCOc1ccccc1 | O=CC[OH+]c1ccccc1 | 191.5 |
| vinyl | C=CCOc1ccccc1 | C=CC[OH+]c1ccccc1 | 193.0 |